Electron affinities of radicals, computed (gas phase, 298.15 K, ±2 kJ/mol):

radical	anion	electron affinity (kJ/mol)
N#CC(O)C(=O)[CH]O	N#CC(O)C(=O)[CH-]O	235
N#C[C](O)C(=O)CCF	N#C[C-](O)C(=O)CCF	251
N#C[C](O)C(=O)CO	N#C[C-](O)C(=O)CO	269
N#CCC(=O)[C](O)c1ccc([N+](=O)[O-])cc1	N#CCC(=O)[C-](O)c1ccc([N+](=O)[O-])cc1	282
N#CC(O)C(=O)[CH]CF	N#CC(O)C(=O)[CH-]CF	310
N#CC([O])C(=O)CCF	N#CC([O-])C(=O)CCF	340
N#CC([O])C(=O)CO	N#CC([O-])C(=O)CO	345
N#CCC(=O)C([O])c1ccc([N+](=O)[O-])cc1	N#CCC(=O)C([O-])c1ccc([N+](=O)[O-])cc1	358
N#C[CH]C(=O)C(O)c1ccc([N+](=O)[O-])cc1	N#C[CH-]C(=O)C(O)c1ccc([N+](=O)[O-])cc1	364